# Deprotonation enthalpies (computed, isolated molecules, 298.15 K, ±0.5 kcal/mol)

## O=CCO[SiH2]CCO

ion formed: atom | deprotonation enthalpy (kcal/mol)
O=C[CH-]O[SiH2]CCO: C | 343.3

## CS(=O)(=O)CC(N)CS

CS(=O)(=O)CC(N)C[S-]: S | 336.7
CS(=O)(=O)[CH-]C(N)CS: C | 359.8
[CH2-]S(=O)(=O)CC(N)CS: C | 361.4

## NCc1ncc[nH]1

NCc1ncc[n-]1: N | 348.3
[NH-]Cc1ncc[nH]1: N | 381.1

## Fc1ncc(NC2CCCC2Cl)nn1

Fc1ncc([N-]C2CCCC2Cl)nn1: N | 339.0

## NC=CC(=O)OCC1CC1

[NH-]C=CC(=O)OCC1CC1: N | 354.7

## OCCc1cccc(CF)c1

[O-]CCc1cccc(CF)c1: O | 368.6